Conformers, computed (gas phase, atoms numbered as in the SMILES, hydrogens last, ±0.1 kcal/mol):

COC(=O)C/C=C\c1cccc(C#N)c1:

| conformer | shape | relative energy (kcal/mol) |
| --- | --- | --- |
| 1 | C1-O2-C3-O4 1°; O2-C3-C5-C6 81°; C3-C5-C6-C7 105°; C6-C7-C8-C9 -41° | 0.00 |
| 2 | C1-O2-C3-O4 1°; O2-C3-C5-C6 81°; C3-C5-C6-C7 103°; C6-C7-C8-C9 142° | 0.44 |
| 3 | C1-O2-C3-O4 1°; O2-C3-C5-C6 93°; C3-C5-C6-C7 -114°; C6-C7-C8-C9 -139° | 0.48 |
| 4 | C1-O2-C3-O4 -1°; O2-C3-C5-C6 147°; C3-C5-C6-C7 103°; C6-C7-C8-C9 135° | 0.62 |
| 5 | C1-O2-C3-O4 0°; O2-C3-C5-C6 170°; C3-C5-C6-C7 -146°; C6-C7-C8-C9 -37° | 1.04 |

COC(=O)C/C=C/c1cccc(C(F)(F)F)c1:

| conformer | shape | relative energy (kcal/mol) |
| --- | --- | --- |
| 1 | C1-O2-C3-O4 -1°; O2-C3-C5-C6 166°; C3-C5-C6-C7 -129°; C6-C7-C8-C9 -15°; C11-C12-C13-F14 -21° | 0.00 |
| 2 | C1-O2-C3-O4 -1°; O2-C3-C5-C6 165°; C3-C5-C6-C7 -132°; C6-C7-C8-C9 -18°; C11-C12-C13-F14 -26° | 0.01 |
| 3 | C1-O2-C3-O4 1°; O2-C3-C5-C6 -164°; C3-C5-C6-C7 129°; C6-C7-C8-C9 15°; C11-C12-C13-F14 83° | 0.02 |
| 4 | C1-O2-C3-O4 -1°; O2-C3-C5-C6 165°; C3-C5-C6-C7 -129°; C6-C7-C8-C9 168°; C11-C12-C13-F14 -168° | 0.14 |
| 5 | C1-O2-C3-O4 1°; O2-C3-C5-C6 -171°; C3-C5-C6-C7 129°; C6-C7-C8-C9 168°; C11-C12-C13-F14 144° | 0.27 |

COC(=O)C/C=C/c1cccc(C2CC2)c1:

| conformer | shape | relative energy (kcal/mol) |
| --- | --- | --- |
| 1 | C1-O2-C3-O4 0°; O2-C3-C5-C6 -162°; C3-C5-C6-C7 129°; C6-C7-C8-C9 -170°; C11-C12-C13-C14 -34° | 0.00 |
| 2 | C1-O2-C3-O4 -1°; O2-C3-C5-C6 162°; C3-C5-C6-C7 -129°; C6-C7-C8-C9 -10°; C11-C12-C13-C14 -146° | 0.06 |

COC(=O)C/C=C\c1cccc(C2CC2)c1:

| conformer | shape | relative energy (kcal/mol) |
| --- | --- | --- |
| 1 | C1-O2-C3-O4 0°; O2-C3-C5-C6 -178°; C3-C5-C6-C7 99°; C6-C7-C8-C9 138°; C11-C12-C13-C14 -140° | 0.00 |
| 2 | C1-O2-C3-O4 -1°; O2-C3-C5-C6 -74°; C3-C5-C6-C7 -106°; C6-C7-C8-C9 40°; C11-C12-C13-C14 33° | 0.41 |
| 3 | C1-O2-C3-O4 -1°; O2-C3-C5-C6 159°; C3-C5-C6-C7 104°; C6-C7-C8-C9 -46°; C11-C12-C13-C14 -144° | 1.09 |
| 4 | C1-O2-C3-O4 -1°; O2-C3-C5-C6 166°; C3-C5-C6-C7 -147°; C6-C7-C8-C9 143°; C11-C12-C13-C14 -57° | 1.70 |
| 5 | C1-O2-C3-O4 0°; O2-C3-C5-C6 173°; C3-C5-C6-C7 -121°; C6-C7-C8-C9 -84°; C11-C12-C13-C14 -35° | 2.51 |

COC(=O)C/C=C/c1cccc(C=O)c1:

| conformer | shape | relative energy (kcal/mol) |
| --- | --- | --- |
| 1 | C1-O2-C3-O4 -1°; O2-C3-C5-C6 165°; C3-C5-C6-C7 -130°; C6-C7-C8-C9 -14°; C11-C12-C13-O14 180° | 0.00 |
| 2 | C1-O2-C3-O4 0°; O2-C3-C5-C6 -167°; C3-C5-C6-C7 128°; C6-C7-C8-C9 -168°; C11-C12-C13-O14 1° | 0.11 |
| 3 | C1-O2-C3-O4 1°; O2-C3-C5-C6 59°; C3-C5-C6-C7 118°; C6-C7-C8-C9 16°; C11-C12-C13-O14 -180° | 0.54 |

COC(=O)C/C=C\c1cccc(C=O)c1:

| conformer | shape | relative energy (kcal/mol) |
| --- | --- | --- |
| 1 | C1-O2-C3-O4 1°; O2-C3-C5-C6 78°; C3-C5-C6-C7 104°; C6-C7-C8-C9 142°; C11-C12-C13-O14 -1° | 0.00 |
| 2 | C1-O2-C3-O4 1°; O2-C3-C5-C6 82°; C3-C5-C6-C7 105°; C6-C7-C8-C9 -41°; C11-C12-C13-O14 0° | 0.42 |
| 3 | C1-O2-C3-O4 0°; O2-C3-C5-C6 172°; C3-C5-C6-C7 -149°; C6-C7-C8-C9 147°; C11-C12-C13-O14 -179° | 0.92 |
| 4 | C1-O2-C3-O4 -3°; O2-C3-C5-C6 -153°; C3-C5-C6-C7 96°; C6-C7-C8-C9 138°; C11-C12-C13-O14 -180° | 1.01 |
| 5 | C1-O2-C3-O4 -1°; O2-C3-C5-C6 151°; C3-C5-C6-C7 104°; C6-C7-C8-C9 -47°; C11-C12-C13-O14 0° | 1.08 |